Enthalpies of homolysis of C=CCOCC, calculated (gas phase, 298.15 K, machine-learned potential, ±0.4 kcal/mol)

{"bond": "C-O", "radicals_formed": "[CH2]C=C (allyl radical) + CC[O]", "enthalpy_of_homolysis_kcal_per_mol": 70.6}
{"bond": "C-H", "radicals_formed": "C=C[CH]OCC + [H] (hydrogen atom)", "enthalpy_of_homolysis_kcal_per_mol": 80.5}
{"bond": "C-O", "radicals_formed": "C=CC[O] + [CH2]C (ethyl radical)", "enthalpy_of_homolysis_kcal_per_mol": 86.1}
{"bond": "C-C", "radicals_formed": "[CH2]OCC=C + [CH3] (methyl radical)", "enthalpy_of_homolysis_kcal_per_mol": 87.5}
{"bond": "C-H", "radicals_formed": "C=CCO[CH]C + [H] (hydrogen atom)", "enthalpy_of_homolysis_kcal_per_mol": 95.2}
{"bond": "C-C", "radicals_formed": "[CH]=C (vinyl radical) + [CH2]OCC", "enthalpy_of_homolysis_kcal_per_mol": 96.6}
{"bond": "C-H", "radicals_formed": "[CH2]COCC=C + [H] (hydrogen atom)", "enthalpy_of_homolysis_kcal_per_mol": 102.6}
{"bond": "C-H", "radicals_formed": "C=[C]COCC + [H] (hydrogen atom)", "enthalpy_of_homolysis_kcal_per_mol": 109.1}
{"bond": "C-H", "radicals_formed": "[CH]=CCOCC + [H] (hydrogen atom)", "enthalpy_of_homolysis_kcal_per_mol": 111.5}